**Calculated enthalpies of homolysis (isolated molecules, 298.15 K, ±0.4 kcal/mol)**

C=CC(O)CC=O:

bond,radicals formed,enthalpy of homolysis (kcal/mol)
C-H,[CH]=CC(O)CC=O + [H],111.3
C-H,C=[C]C(O)CC=O + [H],109.7
O-H,C=CC([O])CC=O + [H],109.3
C-C,[CH]=C + O=CC[CH]O,96.7
C-H,C=CC(O)[CH]C=O + [H],93.4
C-H,C=CC(O)C[C]=O + [H],90.0
C-C,[CH2]C(O)C=C + [CH]=O,86.0
C-O,C=C[CH]CC=O + [OH],82.7
C-H,C=C[C](O)CC=O + [H],80.9
C-C,C=C[CH]O + [CH2]C=O,65.8

Fc1cnccc1Cl:

bond,radicals formed,enthalpy of homolysis (kcal/mol)
C-F,[F] + Clc1[c]cncc1,124.6
C-H,Fc1cnc[c]c1Cl + [H],114.7
C-H,Fc1cn[c]cc1Cl + [H],108.7
C-H,Fc1[c]nccc1Cl + [H],108.3
C-Cl,Fc1[c]ccnc1 + [Cl],96.0